Electron affinities of radicals, computed (gas phase, 298.15 K, from a machine-learned potential, ±1.9 kJ/mol)

radical	anion	electron affinity (kJ/mol)
C=CC[C](C)C#N	C=CC[C-](C)C#N	128.4
[O]CPCCl	[O-]CPCCl	222.7
[O]CC1CSCC1O	[O-]CC1CSCC1O	281.6
[O]C1CSCC1CO	[O-]C1CSCC1CO	288.6